Reaction energies, calculated (gas phase, 298.15 K, ±0.6 kcal/mol)

reaction	type	heat of reaction (kcal/mol)	Gibbs energy of reaction (kcal/mol)
CSCNC(=O)CC(N)=O + O ⇌ CSCN + NC(=O)CC(=O)O	hydrolysis of the C(=O)-N bond	7.5	5.5
CSCNC(=O)CC(N)=O + O ⇌ CSCNC(=O)CC(=O)O + N	hydrolysis of the C(=O)-N bond	3.0	3.4
CSCNC(=O)CC(N)=O + ClCl ⇌ NC(=O)CC(=O)NCSCCl + Cl	chlorination of a saturated carbon	-26.6	-25.9
CSCNC(=O)CC(N)=O + ClCl ⇌ CSC(Cl)NC(=O)CC(N)=O + Cl	chlorination of a saturated carbon	-27.5	-27.2
CSCNC(=O)CC(N)=O + C ⇌ CCC(=O)NCSC + NC=O	exchange of groups with methane	10.4	7.3
CSCNC(=O)CC(N)=O + OO ⇌ CS(=O)CNC(=O)CC(N)=O + O	oxidation of the sulfur atom with hydrogen peroxide	-52.0	-49.7
CSCNC(=O)CC(N)=O + C ⇌ CCC(N)=O + CSCNC=O	exchange of groups with methane	10.7	7.0
CSCNC(=O)CC1CC1 + [H][H] ⇌ CSCNC(=O)CC(C)C	opening of the three-membered ring with hydrogen	-38.3	-30.5
CSCNC(=O)CC1CC1 + OO ⇌ CS(=O)CNC(=O)CC1CC1 + O	oxidation of the sulfur atom with hydrogen peroxide	-53.5	-51.6
CSCNC(=O)CC1CC1 + C ⇌ CCC1CC1 + CSCNC=O	exchange of groups with methane	9.0	6.5
CSCNC(=O)CC1CC1 + O ⇌ CSCN + O=C(O)CC1CC1	hydrolysis of the C(=O)-N bond	5.9	3.9
CSCNC(=O)CC1CC1 + C ⇌ CC1CC1 + CSCNC(C)=O	exchange of groups with methane	2.9	-0.2
CSCNC(=O)CC1CC1 + [H][H] ⇌ CCCCC(=O)NCSC	opening of the three-membered ring with hydrogen	-36.4	-28.7
CSCNC(=O)CC1CC1 + ClCl ⇌ CSCNC(=O)C(Cl)C1CC1 + Cl	chlorination of a saturated carbon	-29.6	-28.9
CSCNC(=O)CC1CC1 + ClCl ⇌ CSC(Cl)NC(=O)CC1CC1 + Cl	chlorination of a saturated carbon	-28.6	-28.1